# Vibrations, computed (gas phase, harmonic)

## N#Cc1coc(C=O)n1, C5H2N2O2

Vibrational wavenumbers, cm⁻¹: 84, 129, 182, 225, 280, 438, 482, 551, 630, 658, 704, 778, 831, 967, 1004, 1007, 1168, 1237, 1297, 1374, 1387, 1577, 1591, 1768, 2302, 3017, 3304
Zero-point energy: 41.4 kcal/mol
Entropy at 298.15 K (vibrations below 60 cm^-1 counted as 60): 357.2 J/(mol K)
Rotational constants (GHz): 6.972, 0.918, 0.811

## O=C(O)C/C=C/C=N/C1CC1, C8H11NO2

Vibrational wavenumbers, cm⁻¹: 30, 34, 63, 82, 115, 178, 211, 277, 283, 339, 451, 471, 499, 528, 576, 641, 664, 777, 809, 831, 874, 898, 923, 958, 981, 987, 1011, 1050, 1071, 1112, 1123, 1152, 1176, 1199, 1204, 1224, 1237, 1283, 1313, 1324, 1358, 1411, 1433, 1457, 1461, 1507, 1672, 1714, 1821, 3021, 3034, 3105, 3107, 3154, 3158, 3168, 3174, 3246, 3258, 3770
Zero-point energy: 112.9 kcal/mol
Entropy at 298.15 K (vibrations below 60 cm^-1 counted as 60): 448.4 J/(mol K)
Rotational constants (GHz): 4.986, 0.290, 0.284